Enthalpies of isomers, calculated (isolated molecules, 298.15 K):

**C9H10N2O3S (±0.7 kcal/mol)**

isomer	ΔH relative to the lowest isomer listed (kcal/mol)
N#Cc1cccc(S(=O)(=O)NCCO)c1	0.0
N#CCNS(=O)(=O)c1cccc(CO)c1	2.9
COCNS(=O)(=O)c1cccc(C#N)c1	7.4
COc1cccc(S(=O)(=O)NCC#N)c1	10.2

**C13H26N2 (±0.2 kcal/mol)**

isomer	ΔH relative to the lowest isomer listed (kcal/mol)
CC(C)(C)[C@H]1C[C@@H]2CC[C@](N)(CN)C[C@@H]21	0.0
CC(C)(C)[C@H]1C[C@H]2CC[C@@](N)(CN)C[C@H]21	1.7
CC(C)(C)[C@H]1C[C@H]2CC[C@](N)(CN)C[C@@H]21	2.5
CC(C)(C)[C@H]1C[C@H]2CC[C@@](N)(CN)C[C@@H]21	3.2